Acidities (calculated, isolated molecules, 298.15 K, ±2 kJ/mol):

CC(C)CN=CCC(=O)O:

ion formed	atom	deprotonation enthalpy (kJ/mol)
CC(C)CN=CCC(=O)[O-]	O	1425.8
CC(C)CN=C[CH-]C(=O)O	C	1427.7

CSC1CCCC(O)O1:

ion formed	atom	deprotonation enthalpy (kJ/mol)
CSC1CCCC([O-])O1	O	1496.9

CC(=O)NC(N)C(=O)NCc1ccco1:

ion formed	atom	deprotonation enthalpy (kJ/mol)
CC(=O)[N-]C(N)C(=O)NCc1ccco1	N	1437.1
CC(=O)NC(N)C(=O)[N-]Cc1ccco1	N	1441.7
[CH2-]C(=O)NC(N)C(=O)NCc1ccco1	C	1523.7
CC(=O)N[C-](N)C(=O)NCc1ccco1	C	1536.2
CC(=O)NC([NH-])C(=O)NCc1ccco1	N	1550.5